Reaction enthalpies from bond strengths, computed (isolated molecules, 298.15 K, bond dissociation enthalpies in kcal/mol, ±0.6 kcal/mol):

CCOC(=O)c1cccc(F)c1 + hydrogen fluoride (F) -> CCF + O=C(O)c1cccc(F)c1; broken C-O in CCOC(=O)c1cccc(F)c1 90.3, F-H in hydrogen fluoride (F) 136.3; formed C-F in CCF 113.1, O-H in O=C(O)c1cccc(F)c1 109.9; ΔH 226.6 - 223.0 = 3.6 kcal/mol